# Isomers (computed, isolated molecules, 298.15 K)

## C8H18Si2 (±0.8 kJ/mol)

isomer	relative enthalpy (kJ/mol)
C[Si](C)(C)[C@H]1C[C@H]1/C=C\[SiH3]	8.1
C[Si](C)(C)[C@H]1C[C@@H]1/C=C/[SiH3]	2.1
C[Si](C)(C)[C@H]1C[C@H]1/C=C/[SiH3]	1.3
C[Si](C)(C)[C@H]1C[C@@H]1/C=C\[SiH3]	0.0

## C14H18BrF2NO3S2 (±1.4 kJ/mol)

isomer	relative enthalpy (kJ/mol)
CN[C@H](O[C@@]1(Br)CCC[C@H](C(F)F)S1)S(=O)(=O)c1ccccc1	17.3
CN[C@H](O[C@]1(Br)CCC[C@H](C(F)F)S1)S(=O)(=O)c1ccccc1	14.6
CN[C@H](O[C@@]1(Br)CCC[C@@H](C(F)F)S1)S(=O)(=O)c1ccccc1	13.7
CN[C@H](O[C@]1(Br)CCC[C@@H](C(F)F)S1)S(=O)(=O)c1ccccc1	0.0

## C10H17F3Si (±1 kJ/mol)

isomer	relative enthalpy (kJ/mol)
C[Si](C)(C)[C@H]1C=CCC[C@H]1C(F)(F)F	2.0
C[Si](C)(C)[C@H]1C=CCC[C@@H]1C(F)(F)F	0.0

## C8H11F3 (±2 kJ/mol)

isomer	relative enthalpy (kJ/mol)
CC(C)(C)C1=C[C@H]1C(F)(F)F	157.0
C#CCCCCCC(F)(F)F	112.5
FC(F)(F)[C@H]1C[C@@H]1C1CCC1	107.9
CC(C)CC#CCC(F)(F)F	100.8
C=CCC[C@H](C=C)C(F)(F)F	70.7
C=C(/C=C/C(F)(F)F)C(C)C	51.8
C=C[C@H]1CCC[C@@H]1C(F)(F)F	4.2
C=C[C@H]1CC[C@@H](C(F)(F)F)C1	0.0

## C9H21NP2S (±1 kJ/mol)

isomer	relative enthalpy (kJ/mol)
C[C@H]1CSCN([P@](C)CP(C)C)C1	4.7
C[C@H]1CSCN([P@@](C)CP(C)C)C1	0.0

## C10H14F3NO4 (±1.2 kJ/mol)

isomer	relative enthalpy (kJ/mol)
O=C(O)N1CCC[C@H]2COCC[C@]21OC(F)(F)F	1.8
O=C(O)N1CCC[C@H]2COCC[C@@]21OC(F)(F)F	0.0

## C8H14O2 (±0.8 kJ/mol)

isomer	relative enthalpy (kJ/mol)
C=CC[C@H](O)/C=C\COC	5.7
C=CC[C@H](O)/C=C/COC	0.0

## C7H15NO (±0.8 kJ/mol)

isomer	relative enthalpy (kJ/mol)
NC[C@H]1CC[C@H]1CCO	20.5
NC[C@H]1CC[C@@H]1CCO	0.0